## Bond dissociation enthalpies, calculated (isolated molecules, 298.15 K, ±0.5 kcal/mol)

### O=C(O)c1ccccc1C(F)(F)F

bond: radicals formed | bond dissociation enthalpy (kcal/mol)
- C-O: O=[C]c1ccccc1C(F)(F)F + hydroxyl radical ([OH]) | 106.7
- C-C: O=[C]O + FC(F)(F)c1[c]cccc1 | 101.4
- C-C: O=C(O)c1[c]cccc1 + F[C](F)F | 104.8
- C-F: O=C(O)c1ccccc1[C](F)F + fluorine atom ([F]) | 118.9
- O-H: [O]C(=O)c1ccccc1C(F)(F)F + hydrogen atom ([H]) | 109.3
- C-H: O=C(O)c1[c]cccc1C(F)(F)F + hydrogen atom ([H]) | 114.9
- C-H: O=C(O)c1c[c]ccc1C(F)(F)F + hydrogen atom ([H]) | 113.5
- C-H: O=C(O)c1cc[c]cc1C(F)(F)F + hydrogen atom ([H]) | 113.5
- C-H: O=C(O)c1ccc[c]c1C(F)(F)F + hydrogen atom ([H]) | 114.0

### O=C(O)c1ccccc1C1CC1

- C-O: O=[C]c1ccccc1C1CC1 + hydroxyl radical ([OH]) | 107.7
- C-C: O=[C]O + [c]1ccccc1C1CC1 | 103.3
- C-C: O=C(O)c1[c]cccc1 + [CH]1CC1 | 110.7
- O-H: [O]C(=O)c1ccccc1C1CC1 + hydrogen atom ([H]) | 107.7
- C-H: O=C(O)c1[c]cccc1C1CC1 + hydrogen atom ([H]) | 113.2
- C-H: O=C(O)c1c[c]ccc1C1CC1 + hydrogen atom ([H]) | 113.3
- C-H: O=C(O)c1cc[c]cc1C1CC1 + hydrogen atom ([H]) | 112.6
- C-H: O=C(O)c1ccc[c]c1C1CC1 + hydrogen atom ([H]) | 112.2
- C-H: O=C(O)c1ccccc1[C]1CC1 + hydrogen atom ([H]) | 97.2
- C-H: O=C(O)c1ccccc1C1[CH]C1 + hydrogen atom ([H]) | 109.2

### O=C(O)c1ccccc1CO

- C-O: O=[C]c1ccccc1CO + hydroxyl radical ([OH]) | 109.5
- C-C: O=[C]O + OCc1[c]cccc1 | 107.4
- C-C: O=C(O)c1[c]cccc1 + [CH2]O | 100.7
- C-O: [CH2]c1ccccc1C(=O)O + hydroxyl radical ([OH]) | 83.7
- O-H: [O]C(=O)c1ccccc1CO + hydrogen atom ([H]) | 110.4
- C-H: O=C(O)c1[c]cccc1CO + hydrogen atom ([H]) | 113.4
- C-H: O=C(O)c1c[c]ccc1CO + hydrogen atom ([H]) | 113.3
- C-H: O=C(O)c1cc[c]cc1CO + hydrogen atom ([H]) | 112.7
- C-H: O=C(O)c1ccc[c]c1CO + hydrogen atom ([H]) | 113.1
- C-H: O=C(O)c1ccccc1[CH]O + hydrogen atom ([H]) | 79.3
- O-H: [O]Cc1ccccc1C(=O)O + hydrogen atom ([H]) | 106.2

### O=C(O)c1ccccc1Cl

- C-O: O=[C]c1ccccc1Cl + hydroxyl radical ([OH]) | 106.3
- C-C: O=[C]O + Clc1[c]cccc1 | 103.0
- C-Cl: O=C(O)c1[c]cccc1 + chlorine atom ([Cl]) | 92.4
- O-H: [O]C(=O)c1ccccc1Cl + hydrogen atom ([H]) | 107.5
- C-H: O=C(O)c1[c]cccc1Cl + hydrogen atom ([H]) | 113.4
- C-H: O=C(O)c1c[c]ccc1Cl + hydrogen atom ([H]) | 113.7
- C-H: O=C(O)c1cc[c]cc1Cl + hydrogen atom ([H]) | 113.1
- C-H: O=C(O)c1ccc[c]c1Cl + hydrogen atom ([H]) | 114.6